Computed positions (Å), a molecule relaxed and distorted. Atoms in the order of the SMILES, hydrogens last

**COC(=O)c1cccc(S(=O)(=O)OC)c1**

Relaxed:
atom,x (Å),y (Å),z (Å)
C1,2.100,2.756,2.731
O2,1.439,1.930,1.765
C3,2.262,1.278,0.937
O4,3.465,1.360,0.985
C5,1.524,0.442,-0.051
C6,2.271,-0.295,-0.968
C7,1.635,-1.083,-1.919
C8,0.247,-1.143,-1.956
C9,-0.483,-0.410,-1.027
S10,-2.233,-0.487,-1.069
O11,-2.783,0.641,-0.395
O12,-2.670,-0.805,-2.389
O13,-2.411,-1.767,-0.155
C14,-3.782,-2.176,0.037
C15,0.133,0.389,-0.074
H16,2.758,2.154,3.352
H17,1.308,3.199,3.322
H18,2.684,3.523,2.229
H19,3.348,-0.232,-0.924
H20,2.217,-1.645,-2.634
H21,-0.271,-1.735,-2.696
H22,-4.338,-1.381,0.529
H23,-3.730,-3.052,0.672
H24,-4.231,-2.424,-0.921
H25,-0.459,0.962,0.622

8.8 kcal/mol higher:
atom,x (Å),y (Å),z (Å)
C1,2.100,2.756,2.731
O2,1.439,1.930,1.765
C3,2.262,1.278,0.937
O4,3.465,1.360,0.985
C5,1.524,0.442,-0.051
C6,2.164,-0.302,-0.973
C7,1.635,-1.083,-1.919
C8,0.247,-1.143,-1.956
C9,-0.483,-0.410,-1.027
S10,-2.233,-0.487,-1.069
O11,-2.783,0.641,-0.395
O12,-2.670,-0.805,-2.389
O13,-2.411,-1.767,-0.155
C14,-3.782,-2.176,0.037
C15,0.133,0.389,-0.074
H16,2.758,2.154,3.352
H17,1.308,3.199,3.322
H18,2.684,3.523,2.229
H19,3.348,-0.232,-0.924
H20,2.217,-1.645,-2.634
H21,-0.271,-1.735,-2.696
H22,-4.338,-1.381,0.529
H23,-3.730,-3.052,0.672
H24,-4.231,-2.424,-0.921
H25,-0.459,0.962,0.622